Distorted molecules: calculated positions (Å) and forces (eV/Å, ±0.009); atoms in the order of the SMILES, hydrogens last

## FC(F)(F)[C@@H]1C[C@H]2CCC[C@@H]1C2

Energy above the relaxed shape: 1.119 eV

atom,x (Å),y (Å),z (Å),Fx (eV/Å),Fy (eV/Å),Fz (eV/Å)
F1,-0.666,1.566,2.942,0.210,-0.059,-0.270
C2,0.435,1.379,2.183,-0.929,0.673,-1.065
F3,0.691,2.622,1.606,-0.022,-1.600,0.594
F4,1.410,1.080,3.000,1.045,0.221,0.649
C5,0.232,0.252,1.174,-0.260,1.694,-0.413
C6,1.476,0.005,0.256,-0.642,-1.483,2.157
C7,0.934,0.076,-1.120,0.639,0.102,-1.251
C8,0.387,-1.227,-1.591,-3.772,1.123,-0.219
C9,-0.711,-1.757,-0.626,0.353,-1.134,0.167
C10,-1.694,-0.670,-0.184,3.583,1.077,-1.039
C11,-0.873,0.658,0.142,-3.117,-1.800,2.758
C12,-0.165,1.124,-1.031,-0.678,-2.064,-2.433
H13,-0.044,-0.598,1.786,-0.094,-0.176,-0.028
H14,2.172,0.787,0.421,0.890,0.603,0.210
H15,1.928,-0.990,0.508,-0.162,0.981,-0.301
H16,1.752,0.334,-1.759,0.378,0.498,-0.747
H17,1.042,-2.001,-1.675,2.383,-1.821,-0.389
H18,-0.084,-1.060,-2.589,0.330,-0.176,0.529
H19,-0.151,-2.198,0.302,-1.233,0.465,-1.632
H20,-1.282,-2.561,-1.192,0.786,0.582,1.074
H21,-2.331,-0.446,-0.983,-1.176,0.335,-1.192
H22,-2.228,-1.003,0.626,-1.377,-0.542,2.014
H23,-1.663,1.335,0.552,1.007,-0.130,-0.147
H24,-0.819,1.234,-1.915,0.205,-0.670,0.151
H25,0.203,2.054,-0.949,1.655,3.300,0.821

Bond to hydrogen, length, relaxed length, force on H away from its neighbour:
C5–H13 1.083 1.090 0.146
C6–H14 1.060 1.089 1.062
C6–H15 1.122 1.089 -1.003
C7–H16 1.070 1.090 0.855
C8–H17 1.017 1.091 2.952
C8–H18 1.116 1.094 -0.639
C9–H19 1.170 1.093 -2.060
C9–H20 1.137 1.091 -1.341
C10–H21 1.046 1.093 1.698
C10–H22 1.026 1.093 2.483
C11–H23 1.118 1.089 -0.844
C12–H24 1.105 1.090 -0.309
C12–H25 1.004 1.090 3.732

## O=S(=O)(O)OCCl

Energy above the relaxed shape: 0.120 eV

atom,x (Å),y (Å),z (Å),Fx (eV/Å),Fy (eV/Å),Fz (eV/Å)
O1,-0.101,-0.826,-1.546,0.380,-0.286,-0.104
S2,-0.432,0.464,-1.079,-0.122,-0.215,1.266
O3,-1.473,1.214,-1.599,-1.020,0.935,-0.995
O4,0.818,1.390,-1.036,1.230,-0.741,0.281
O5,-0.806,0.363,0.482,1.068,-0.978,0.125
C6,-0.156,-0.711,1.195,-1.650,0.428,0.685
Cl7,1.568,-0.443,1.478,0.096,0.074,-0.082
H8,1.583,0.861,-0.679,-0.843,0.696,-0.417
H9,-0.681,-0.702,2.184,0.679,-0.160,-0.961
H10,-0.290,-1.645,0.646,0.183,0.248,0.202

Bond to hydrogen, length, relaxed length, force on H away from its neighbour:
O4–H8 0.996 0.968 -1.166
C6–H9 1.120 1.082 -1.168
C6–H10 1.092 1.083 -0.336